## Reaction enthalpies from bond strengths, computed (gas phase, 298.15 K, bond dissociation enthalpies in kJ/mol, ±2 kJ/mol)

C=CC=NC(C)C + O → CO + C=CC=NCC
Broken: C-C in C=CC=NC(C)C 295.8, O-H in O 496.4
Formed: C-O in CO 384.1, C-H in C=CC=NCC 332.5
ΔH = 792.2 - 716.6 = 75.6 kJ/mol

C=CC=NC1CCC1 + F → FC1CCC1 + C=CC=N
Broken: C-N in C=CC=NC1CCC1 332.6, F-H in F 570.3
Formed: C-F in FC1CCC1 488.4, N-H in C=CC=N 381.2
ΔH = 902.9 - 869.6 = 33.3 kJ/mol